Conformers (computed, isolated molecules, atoms numbered as in the SMILES, hydrogens last, ±0.1 kcal/mol):

**C#CCOC(=O)OCc1ccc([N+](=O)[O-])cc1**

conformer: shape | relative energy (kcal/mol)
- 1: C2-C3-O4-C5 79°; C3-O4-C5-O6 4°; O4-C5-O7-C8 177°; C5-O7-C8-C9 -81°; O7-C8-C9-C10 -77° | 0.00
- 2: C2-C3-O4-C5 81°; C3-O4-C5-O6 3°; O4-C5-O7-C8 -176°; C5-O7-C8-C9 79°; O7-C8-C9-C10 73° | 0.10
- 3: C2-C3-O4-C5 178°; C3-O4-C5-O6 0°; O4-C5-O7-C8 -177°; C5-O7-C8-C9 79°; O7-C8-C9-C10 70° | 0.32
- 4: C2-C3-O4-C5 178°; C3-O4-C5-O6 1°; O4-C5-O7-C8 175°; C5-O7-C8-C9 -75°; O7-C8-C9-C10 126° | 0.46
- 5: C2-C3-O4-C5 80°; C3-O4-C5-O6 4°; O4-C5-O7-C8 -180°; C5-O7-C8-C9 -178°; O7-C8-C9-C10 163° | 0.82

**C#CCc1ccc(C(C)=O)o1**

- 1: C2-C3-C4-C5 -1°; C6-C7-C8-C9 180° | 0.00
- 2: C2-C3-C4-C5 115°; C6-C7-C8-C9 -179° | 0.76
- 3: C2-C3-C4-C5 2°; C6-C7-C8-C9 0° | 0.83

19
C#CCc1ccc(C(C)=O)o1 conformer 1, 0.00 kcal/mol
C 1.748 1.246 3.804
C 1.039 1.344 2.836
C 0.185 1.449 1.657
C 0.335 0.273 0.754
C 1.098 -0.852 0.799
C 0.783 -1.591 -0.377
C -0.148 -0.863 -1.052
C -0.844 -1.104 -2.320
C -1.835 -0.067 -2.773
O -0.611 -2.114 -2.955
O -0.432 0.288 -0.363
H 2.370 1.166 4.661
H -0.858 1.539 1.967
H 0.428 2.361 1.109
H 1.792 -1.106 1.579
H 1.182 -2.536 -0.700
H -1.362 0.913 -2.824
H -2.221 -0.352 -3.746
H -2.650 0.007 -2.054

19
C#CCc1ccc(C(C)=O)o1 conformer 2, 0.76 kcal/mol
C -3.632 -0.659 0.343
C -2.641 -0.601 1.023
C -1.430 -0.524 1.843
C -0.335 0.240 1.183
C 0.283 1.414 1.484
C 1.260 1.624 0.469
C 1.164 0.561 -0.376
C 1.897 0.218 -1.600
C 1.505 -1.051 -2.304
O 2.777 0.953 -2.004
O 0.189 -0.296 0.055
H -4.506 -0.707 -0.257
H -1.085 -1.534 2.072
H -1.659 -0.038 2.790
H 0.059 2.048 2.324
H 1.947 2.443 0.360
H 2.116 -1.165 -3.193
H 0.449 -1.021 -2.571
H 1.642 -1.904 -1.641

19
C#CCc1ccc(C(C)=O)o1 conformer 3, 0.83 kcal/mol
C 3.796 -2.004 1.281
C 2.603 -2.054 1.128
C 1.156 -2.101 0.937
C 0.624 -0.823 0.383
C 1.205 0.345 0.001
C 0.139 1.178 -0.448
C -1.007 0.452 -0.306
C -2.414 0.758 -0.586
C -2.693 2.130 -1.147
O -3.295 -0.051 -0.375
O -0.715 -0.778 0.204
H 4.848 -1.968 1.420
H 0.664 -2.313 1.887
H 0.900 -2.920 0.262
H 2.255 0.569 0.042
H 0.209 2.182 -0.827
H -3.763 2.236 -1.293
H -2.336 2.900 -0.464
H -2.177 2.262 -2.097